Computed deprotonation enthalpies (gas phase, 298.15 K, ±1.9 kJ/mol)

O=[N+]([O-])CCCCc1ccccc1:

ion formed,atom,deprotonation enthalpy (kJ/mol)
O=[N+]([O-])[CH-]CCCc1ccccc1,C,1477.1

O=[N+]([O-])CCCN[N+](=O)[O-]:

ion formed,atom,deprotonation enthalpy (kJ/mol)
O=[N+]([O-])CCC[N-][N+](=O)[O-],N,1390.0
O=[N+]([O-])[CH-]CCN[N+](=O)[O-],C,1407.3

O=[N+]([O-])CCCS:

ion formed,atom,deprotonation enthalpy (kJ/mol)
O=[N+]([O-])CCC[S-],S,1434.1
O=[N+]([O-])[CH-]CCS,C,1464.4

O=[N+]([O-])NCCCF:

ion formed,atom,deprotonation enthalpy (kJ/mol)
O=[N+]([O-])[N-]CCCF,N,1408.8

O=[N+]([O-])NCCCO:

ion formed,atom,deprotonation enthalpy (kJ/mol)
O=[N+]([O-])[N-]CCCO,N,1395.0

O=[N+]([O-])c1ccc(CCCO)cc1:

ion formed,atom,deprotonation enthalpy (kJ/mol)
O=[N+]([O-])c1ccc(CCC[O-])cc1,O,1514.5

OB(O)CCCOC(F)(F)F:

ion formed,atom,deprotonation enthalpy (kJ/mol)
[O-]B(O)CCCOC(F)(F)F,O,1459.9

OCCCB(O)O:

ion formed,atom,deprotonation enthalpy (kJ/mol)
[O-]B(O)CCCO,O,1458.4

OCCCC(F)(F)F:

ion formed,atom,deprotonation enthalpy (kJ/mol)
[O-]CCCC(F)(F)F,O,1536.3

OCCCCCBr:

ion formed,atom,deprotonation enthalpy (kJ/mol)
[O-]CCCCCBr,O,1538.9

OCCCCCCF:

ion formed,atom,deprotonation enthalpy (kJ/mol)
[O-]CCCCCCF,O,1553.1

OCCCc1ccc(C(F)(F)F)cc1:

ion formed,atom,deprotonation enthalpy (kJ/mol)
[O-]CCCc1ccc(C(F)(F)F)cc1,O,1526.7